Acidities of c1ccc2c(c1)NCS2 (computed, gas phase, 298.15 K, from a machine-learned potential, ±0.02 eV)

| ion formed | atom | deprotonation enthalpy (eV) |
| --- | --- | --- |
| c1ccc2c(c1)[N-]CS2 | N | 15.356 |